Enthalpies of isomers, computed (gas phase, 298.15 K, machine-learned potential, ±1.9 kJ/mol):

C7H12ClF:

isomer: enthalpy above the lowest of these (kJ/mol)
F[C@@H]1CC[C@H](CCl)CC1: 0.0
FC[C@@H]1CC[C@@H](Cl)CC1: 6.5
FC[C@H]1CC[C@H](CCl)C1: 36.3
C=C(C)CC[C@H](Cl)CF: 84.2
F[C@H](CCCl)C1CCC1: 104.1
FCC[C@H](Cl)C1CCC1: 107.2
F[C@H](Cl)CCC1CCC1: 111.1
FC[C@H](Cl)CC1CCC1: 115.5
FCCC[C@H](Cl)C1CC1: 118.0

C6H9NO2S:

NC(O)(O)Cc1cccs1: 0.0
CC(=O)N/C=C\C(=O)CS: 6.4
NCC(O)(O)c1cccs1: 21.7
N[C@](O)(CO)c1cccs1: 40.3
CC(=O)C[C@](O)(C#N)CS: 54.4
N#CCCC(=O)C[C@H](O)S: 59.1
CSCC(=O)[C@H](O)CC#N: 71.8
N[C@](O)(S)Cc1ccco1: 76.7
CSCC(=O)C[C@H](O)C#N: 83.2
C[S@](=O)CC=C=CC(N)=O: 177.2
C[S@](=O)C=C=CCC(N)=O: 188.4
C=C[C@](O)(C#N)C[S@](C)=O: 196.5

C3H4N4O2S:

NS(=O)(=O)c1ncncn1: 0.0
COC(=O)Nc1nnns1: 6.6
NS(=O)(=O)c1ccnnn1: 161.9
NS(=O)(=O)c1cnnnc1: 167.8
N#CCNC(=S)N[N+](=O)[O-]: 279.0